# Effects of one substituent, computed (gas phase, 298.15 K, from a machine-learned potential, ±0.03 eV)

## Bond dissociation enthalpy

substituent: molecule; product; bond dissociation enthalpy (eV)
2-hydroxyethyl: N#CC(CCN)CCO; N#CC([CH]CN)CCO + [H]; 4.329
H: N#CCCCN; N#CC[CH]CN + [H]; 4.384
ethynyl: C#CC(C#N)CCN; C#CC(C#N)[CH]CN + [H]; 4.424
amino: N#CC(N)CCN; N#CC(N)[CH]CN + [H]; 4.428
vinyl: C=CC(C#N)CCN; C=CC(C#N)[CH]CN + [H]; 4.431

mercapto: CC(C)(C)C(S)NC(=O)c1ccccc1; CC(C)(C)C([NH])S + O=[C]c1ccccc1; 4.085
bromo: CC(C)(C)C(Br)NC(=O)c1ccccc1; CC(C)(C)C([NH])Br + O=[C]c1ccccc1; 4.126
vinyl: C=CC(NC(=O)c1ccccc1)C(C)(C)C; C=CC([NH])C(C)(C)C + O=[C]c1ccccc1; 4.171
acetamido: CC(=O)NC(NC(=O)c1ccccc1)C(C)(C)C; CC(=O)NC([NH])C(C)(C)C + O=[C]c1ccccc1; 4.182
amino: CC(C)(C)C(N)NC(=O)c1ccccc1; CC(C)(C)C([NH])N + O=[C]c1ccccc1; 4.208

## Proton affinity

substituent: molecule; product; proton affinity (eV)
fluoro: C=C(C)CNC(=O)C(N)F; C=C(C)CNC(=[OH+])C(N)F; 9.337
phenoxy: C=C(C)CNC(=O)C(N)Oc1ccccc1; C=C(C)CNC(=[OH+])C(N)Oc1ccccc1; 9.624
isopropyl: C=C(C)CNC(=O)C(N)C(C)C; C=C(C)CNC(=[OH+])C(N)C(C)C; 9.677
2-thienyl: C=C(C)CNC(=O)C(N)c1cccs1; C=C(C)CNC(=[OH+])C(N)c1cccs1; 9.695
dimethylphosphino: C=C(C)CNC(=O)C(N)P(C)C; C=C(C)CNC(=[OH+])C(N)P(C)C; 9.788